# Calculated proton affinities of C=CC=C(C=O)CC=C (isolated molecules, 298.15 K, ±2 kJ/mol)

ion formed: atom, proton affinity (kJ/mol)
- C=CC=C(C=[OH+])CC=C: O, 857